Relaxed molecules, computed positions (Å). Atoms in the order of the SMILES, hydrogens last

C#CC[C@@](O)(C#N)COC:

| atom | x (Å) | y (Å) | z (Å) |
| --- | --- | --- | --- |
| C1 | -2.62 | -1.82 | -0.97 |
| C2 | -2.01 | -1.47 | 0.01 |
| C3 | -1.24 | -1.04 | 1.18 |
| C4 | 0.16 | -0.55 | 0.82 |
| O5 | 0.75 | -0.13 | 2.03 |
| C6 | 0.95 | -1.65 | 0.23 |
| N7 | 1.56 | -2.52 | -0.24 |
| C8 | 0.12 | 0.62 | -0.16 |
| O9 | 1.42 | 1.13 | -0.23 |
| C10 | 1.53 | 2.20 | -1.15 |
| H11 | -3.16 | -2.14 | -1.82 |
| H12 | -1.14 | -1.85 | 1.89 |
| H13 | -1.75 | -0.22 | 1.68 |
| H14 | 1.52 | 0.39 | 1.80 |
| H15 | -0.23 | 0.27 | -1.14 |
| H16 | -0.58 | 1.37 | 0.22 |
| H17 | 2.56 | 2.54 | -1.12 |
| H18 | 0.87 | 3.02 | -0.87 |
| H19 | 1.29 | 1.86 | -2.16 |

C#CC/C=C\CO[C@@H](C=C)C(C)=O:

| atom | x (Å) | y (Å) | z (Å) |
| --- | --- | --- | --- |
| C1 | -3.72 | -0.24 | -0.80 |
| C2 | -3.04 | -0.67 | 0.11 |
| C3 | -2.18 | -1.19 | 1.17 |
| C4 | -1.23 | -2.22 | 0.62 |
| C5 | 0.10 | -2.18 | 0.66 |
| C6 | 0.95 | -1.10 | 1.26 |
| O7 | 1.66 | -0.38 | 0.25 |
| C8 | 0.83 | 0.52 | -0.47 |
| C9 | 0.46 | 1.71 | 0.37 |
| C10 | -0.78 | 2.20 | 0.46 |
| C11 | 1.60 | 0.99 | -1.70 |
| C12 | 3.10 | 1.01 | -1.61 |
| O13 | 1.00 | 1.35 | -2.68 |
| H14 | -4.32 | 0.13 | -1.59 |
| H15 | -1.65 | -0.36 | 1.64 |
| H16 | -2.81 | -1.65 | 1.94 |
| H17 | -1.70 | -3.06 | 0.13 |
| H18 | 0.65 | -2.98 | 0.19 |
| H19 | 1.72 | -1.53 | 1.89 |
| H20 | 0.36 | -0.40 | 1.87 |
| H21 | -0.08 | 0.03 | -0.83 |
| H22 | 1.28 | 2.19 | 0.90 |
| H23 | -1.60 | 1.74 | -0.06 |
| H24 | -0.99 | 3.08 | 1.05 |
| H25 | 3.47 | -0.01 | -1.53 |
| H26 | 3.42 | 1.53 | -0.71 |
| H27 | 3.51 | 1.49 | -2.49 |